# Calculated conformers (isolated molecules, atoms numbered as in the SMILES, hydrogens last, ±0.4 kJ/mol)

## O=C(NCCCc1cnsc1)[C@H]1C[C@@H]2CCN[C@@H]2S1

conformer	shape	energy above the lowest (kJ/mol)
1	O1-C2-N3-C4 4°; C2-N3-C4-C5 101°; N3-C4-C5-C6 -65°; C4-C5-C6-C7 78°; C5-C6-C7-C8 57°	0.0
2	O1-C2-N3-C4 1°; C2-N3-C4-C5 80°; N3-C4-C5-C6 -175°; C4-C5-C6-C7 -180°; C5-C6-C7-C8 87°	9.0
3	O1-C2-N3-C4 2°; C2-N3-C4-C5 99°; N3-C4-C5-C6 -63°; C4-C5-C6-C7 178°; C5-C6-C7-C8 -73°	10.6
4	O1-C2-N3-C4 -1°; C2-N3-C4-C5 -98°; N3-C4-C5-C6 64°; C4-C5-C6-C7 -179°; C5-C6-C7-C8 84°	18.8
5	O1-C2-N3-C4 1°; C2-N3-C4-C5 81°; N3-C4-C5-C6 63°; C4-C5-C6-C7 -179°; C5-C6-C7-C8 76°	19.3

## O=C(NCCO)[C@H]1CCC[C@@H]1O

conformer	shape	energy above the lowest (kJ/mol)
1	O1-C2-N3-C4 5°; C2-N3-C4-C5 -67°; N3-C4-C5-O6 84°; C4-C5-O6-H18 -41°; O1-C2-C7-C8 9°; hydrogen bond N3-H···O12 2.13 Å; hydrogen bond O6-H···O1 1.85 Å	0.0
2	O1-C2-N3-C4 4°; C2-N3-C4-C5 -68°; N3-C4-C5-O6 86°; C4-C5-O6-H18 -43°; O1-C2-C7-C8 -153°; hydrogen bond O6-H···O1 1.87 Å; hydrogen bond O12-H···O1 2.08 Å	0.8
3	O1-C2-N3-C4 5°; C2-N3-C4-C5 -74°; N3-C4-C5-O6 78°; C4-C5-O6-H18 -30°; O1-C2-C7-C8 10°; hydrogen bond N3-H···O12 2.13 Å; hydrogen bond O6-H···O1 1.87 Å	2.0
4	O1-C2-N3-C4 -13°; C2-N3-C4-C5 -80°; N3-C4-C5-O6 -59°; C4-C5-O6-H18 -74°; O1-C2-C7-C8 -4°; hydrogen bond N3-H···O12 2.19 Å	7.7
5	O1-C2-N3-C4 -2°; C2-N3-C4-C5 140°; N3-C4-C5-O6 61°; C4-C5-O6-H18 -172°; O1-C2-C7-C8 3°; hydrogen bond N3-H···O12 2.27 Å	11.2

## O=C(NCCO)N1CSCC[C@H]1O

conformer	shape	energy above the lowest (kJ/mol)
1	O1-C2-N3-C4 -10°; C2-N3-C4-C5 -81°; N3-C4-C5-O6 -61°; C4-C5-O6-H19 168°; O1-C2-N7-C8 -136°	0.0
2	O1-C2-N3-C4 1°; C2-N3-C4-C5 -77°; N3-C4-C5-O6 73°; C4-C5-O6-H19 -17°; O1-C2-N7-C8 -172°; hydrogen bond O6-H···O1 1.87 Å	0.2
3	O1-C2-N3-C4 2°; C2-N3-C4-C5 -73°; N3-C4-C5-O6 80°; C4-C5-O6-H19 -32°; O1-C2-N7-C8 -4°; hydrogen bond N3-H···O13 2.10 Å; hydrogen bond O6-H···O1 1.86 Å	4.7
4	O1-C2-N3-C4 -8°; C2-N3-C4-C5 155°; N3-C4-C5-O6 -62°; C4-C5-O6-H19 45°; O1-C2-N7-C8 -135°; hydrogen bond O13-H···O1 2.29 Å	7.8
5	O1-C2-N3-C4 1°; C2-N3-C4-C5 -76°; N3-C4-C5-O6 77°; C4-C5-O6-H19 -25°; O1-C2-N7-C8 -162°; hydrogen bond O6-H···O1 1.86 Å; hydrogen bond O13-H···O1 2.07 Å	8.1